**Conformers (calculated, isolated molecules, atoms numbered as in the SMILES, hydrogens last, machine-learned potential, ±0.004 eV)**

CN1CC[C@H](C(=O)Nc2cnc(NN)o2)C[C@@H]1/C=N\O

conformer: shape | energy above the lowest (eV)
- 1: C4-C5-C6-O7 -23°; C5-C6-N8-C9 177°; C6-N8-C9-C10 5°; N11-C12-N13-N14 -14°; C12-N13-N14-H32 -25°; C1 on N2 equatorial; C6 on C5 equatorial; C18 on C17 equatorial; hydrogen bond O20-H···N2 1.82 Å | 0.000
- 2: C4-C5-C6-O7 -60°; C5-C6-N8-C9 179°; C6-N8-C9-C10 -1°; N11-C12-N13-N14 143°; C12-N13-N14-H32 -33°; C1 on N2 axial; C6 on C5 equatorial; C18 on C17 equatorial; hydrogen bond O20-H···N2 1.82 Å | 0.156
- 3: C4-C5-C6-O7 -77°; C5-C6-N8-C9 -175°; C6-N8-C9-C10 1°; N11-C12-N13-N14 -14°; C12-N13-N14-H32 88° | 0.170
- 4: C4-C5-C6-O7 4°; C5-C6-N8-C9 179°; C6-N8-C9-C10 3°; N11-C12-N13-N14 143°; C12-N13-N14-H32 -33°; C1 on N2 axial; C6 on C5 equatorial; C18 on C17 equatorial | 0.299
- 5: C4-C5-C6-O7 128°; C5-C6-N8-C9 -179°; C6-N8-C9-C10 0°; N11-C12-N13-N14 -134°; C12-N13-N14-H32 -150°; C1 on N2 axial; C6 on C5 equatorial; C18 on C17 equatorial | 0.346

O/C(=C/Cl)CC(F)F

- 1: H9-O1-C2-C3 -156°; O1-C2-C5-C6 -71°; C2-C5-C6-F7 61° | 0.000
- 2: H9-O1-C2-C3 -3°; O1-C2-C5-C6 -97°; C2-C5-C6-F7 62° | 0.034
- 3: H9-O1-C2-C3 -155°; O1-C2-C5-C6 -65°; C2-C5-C6-F7 -56° | 0.043
- 4: H9-O1-C2-C3 -4°; O1-C2-C5-C6 -85°; C2-C5-C6-F7 -60° | 0.093
- 5: H9-O1-C2-C3 148°; O1-C2-C5-C6 -70°; C2-C5-C6-F7 172° | 0.125

CSC(=N)CC=O

- 1: C1-S2-C3-N4 -3°; S2-C3-C5-C6 -90°; C3-C5-C6-O7 -124° | 0.000
- 2: C1-S2-C3-N4 0°; S2-C3-C5-C6 -179°; C3-C5-C6-O7 1°; hydrogen bond N4-H···O7 2.06 Å | 0.015
- 3: C1-S2-C3-N4 -1°; S2-C3-C5-C6 -76°; C3-C5-C6-O7 143° | 0.020
- 4: C1-S2-C3-N4 4°; S2-C3-C5-C6 92°; C3-C5-C6-O7 8° | 0.047